## Electron affinities of radicals, calculated (isolated molecules, 298.15 K, ±2 kJ/mol)

| radical | anion | electron affinity (kJ/mol) |
| --- | --- | --- |
| [CH2]C(=O)OC(CF)=NO | [CH2-]C(=O)OC(CF)=NO | 236 |
| CC(=O)OC(CF)=N[O] | CC(=O)OC(CF)=N[O-] | 242 |
| C1CCC2[N]SCC2C1 | C1CCC2[N-]SCC2C1 | 71 |
| C=C(C)CC([NH])=S | C=C(C)CC([NH-])=S | 272 |
| CCc1cccnc1[S] | CCc1cccnc1[S-] | 254 |